**Bonds broken and formed, calculated (isolated molecules, 298.15 K, bond dissociation enthalpies in kcal/mol, from a machine-learned potential, ±0.5 kcal/mol)**

COC(=O)CC(=O)C(C)=O + hydrogen sulfide, S -> COC(=O)CC(=O)S + acetaldehyde, CC=O
Broken: C-C in COC(=O)CC(=O)C(C)=O 75.2, S-H in hydrogen sulfide, S 90.9
Formed: C-S in COC(=O)CC(=O)S 74.2, C-H in acetaldehyde, CC=O 89.1
ΔH = 166.1 - 163.3 = 2.8 kcal/mol

CC(=O)OC(C)S + water, O -> methanol, CO + CC(=O)OCS
Broken: C-C in CC(=O)OC(C)S 88.8, O-H in water, O 118.6
Formed: C-O in methanol, CO 91.8, C-H in CC(=O)OCS 96.9
ΔH = 207.4 - 188.7 = 18.7 kcal/mol